**Vibrations, computed (gas phase, harmonic)**

C=CO[C@H](/C=C/CC)COC, C9H16O2

Harmonic vibrations (cm^-1): 49, 64, 70, 79, 97, 148, 187, 200, 227, 238, 250, 268, 293, 337, 388, 496, 519, 626, 704, 713, 748, 830, 838, 859, 908, 972, 988, 999, 1004, 1016, 1048, 1108, 1113, 1132, 1147, 1179, 1193, 1233, 1243, 1281, 1297, 1300, 1312, 1340, 1358, 1383, 1394, 1420, 1430, 1447, 1480, 1485, 1500, 1504, 1507, 1515, 1520, 1680, 1730, 2983, 2994, 3021, 3023, 3035, 3040, 3049, 3050, 3113, 3121, 3142, 3159, 3163, 3178, 3204, 3273
Zero-point energy: 621.7 kJ/mol
Entropy at 298.15 K (vibrations below 60 cm^-1 counted as 60): 480.6 J/(mol K)
Rotational constants (GHz): 1.353, 0.604, 0.454

C=CO[C@H](/C=C\CC)COC, C9H16O2

Harmonic vibrations (cm^-1): 36, 56, 72, 84, 105, 121, 162, 202, 219, 247, 251, 280, 338, 384, 429, 459, 548, 607, 627, 710, 758, 802, 834, 874, 932, 970, 994, 999, 1007, 1027, 1040, 1098, 1109, 1116, 1176, 1180, 1194, 1236, 1241, 1249, 1275, 1302, 1329, 1336, 1357, 1377, 1406, 1418, 1446, 1456, 1481, 1490, 1500, 1505, 1512, 1516, 1529, 1676, 1720, 2992, 2999, 3034, 3038, 3040, 3056, 3073, 3099, 3115, 3128, 3136, 3138, 3167, 3177, 3204, 3270
Zero-point energy: 622.5 kJ/mol
Entropy at 298.15 K (vibrations below 60 cm^-1 counted as 60): 479.0 J/(mol K)
Rotational constants (GHz): 1.325, 0.717, 0.552